## Electron affinities of radicals (computed, gas phase, 298.15 K, machine-learned potential, ±0.5 kcal/mol)

| radical | anion | electron affinity (kcal/mol) |
| --- | --- | --- |
| C[CH]C(=O)N(C)C | C[CH-]C(=O)N(C)C | 31.5 |
| COC(=O)[CH]C(N)CN | COC(=O)[CH-]C(N)CN | 44.0 |
| COC(=O)CC([NH])CN | COC(=O)CC([NH-])CN | 29.9 |
| COC(=O)CC(N)C[NH] | COC(=O)CC(N)C[NH-] | 26.3 |